**Effects of one substituent (calculated, isolated molecules, 298.15 K, ±0.02 eV)**

**Bond dissociation enthalpy**

{"substituent": "4-fluorophenyl", "molecule": "NC(=O)CNC(=O)C(N)c1ccc(F)cc1", "product": "NC(=O)[CH]NC(=O)C(N)c1ccc(F)cc1 + [H]", "bond_dissociation_enthalpy_ev": 3.677}
{"substituent": "aminomethyl", "molecule": "NCC(N)C(=O)NCC(N)=O", "product": "NCC(N)C(=O)N[CH]C(N)=O + [H]", "bond_dissociation_enthalpy_ev": 3.694}
{"substituent": "methylthio", "molecule": "CSC(N)C(=O)NCC(N)=O", "product": "CSC(N)C(=O)N[CH]C(N)=O + [H]", "bond_dissociation_enthalpy_ev": 3.696}
{"substituent": "bromo", "molecule": "NC(=O)CNC(=O)C(N)Br", "product": "NC(=O)[CH]NC(=O)C(N)Br + [H]", "bond_dissociation_enthalpy_ev": 3.698}
{"substituent": "chloro", "molecule": "NC(=O)CNC(=O)C(N)Cl", "product": "NC(=O)[CH]NC(=O)C(N)Cl + [H]", "bond_dissociation_enthalpy_ev": 3.700}
{"substituent": "carbamoyl", "molecule": "NC(=O)CNC(=O)C(N)C(N)=O", "product": "NC(=O)[CH]NC(=O)C(N)C(N)=O + [H]", "bond_dissociation_enthalpy_ev": 3.712}
{"substituent": "acetamido", "molecule": "CC(=O)NC(N)C(=O)NCC(N)=O", "product": "CC(=O)NC(N)C(=O)N[CH]C(N)=O + [H]", "bond_dissociation_enthalpy_ev": 3.715}
{"substituent": "tert-butyl", "molecule": "CC(C)(C)C(N)C(=O)NCC(N)=O", "product": "CC(C)(C)C(N)C(=O)N[CH]C(N)=O + [H]", "bond_dissociation_enthalpy_ev": 3.715}
{"substituent": "amino", "molecule": "NC(=O)CNC(=O)C(N)N", "product": "NC(=O)[CH]NC(=O)C(N)N + [H]", "bond_dissociation_enthalpy_ev": 3.718}
{"substituent": "hydroxymethyl", "molecule": "NC(=O)CNC(=O)C(N)CO", "product": "NC(=O)[CH]NC(=O)C(N)CO + [H]", "bond_dissociation_enthalpy_ev": 3.721}
{"substituent": "mercapto", "molecule": "NC(=O)CNC(=O)C(N)S", "product": "NC(=O)[CH]NC(=O)C(N)S + [H]", "bond_dissociation_enthalpy_ev": 3.721}
{"substituent": "H", "molecule": "NCC(=O)NCC(N)=O", "product": "NCC(=O)N[CH]C(N)=O + [H]", "bond_dissociation_enthalpy_ev": 3.723}
{"substituent": "hydroxy", "molecule": "NC(=O)CNC(=O)C(N)O", "product": "NC(=O)[CH]NC(=O)C(N)O + [H]", "bond_dissociation_enthalpy_ev": 3.723}
{"substituent": "trifluoromethyl", "molecule": "NC(=O)CNC(=O)C(N)C(F)(F)F", "product": "NC(=O)[CH]NC(=O)C(N)C(F)(F)F + [H]", "bond_dissociation_enthalpy_ev": 3.724}
{"substituent": "vinyl", "molecule": "C=CC(N)C(=O)NCC(N)=O", "product": "C=CC(N)C(=O)N[CH]C(N)=O + [H]", "bond_dissociation_enthalpy_ev": 3.724}
{"substituent": "cyano", "molecule": "N#CC(N)C(=O)NCC(N)=O", "product": "N#CC(N)C(=O)N[CH]C(N)=O + [H]", "bond_dissociation_enthalpy_ev": 3.725}
{"substituent": "nitro", "molecule": "NC(=O)CNC(=O)C(N)[N+](=O)[O-]", "product": "NC(=O)[CH]NC(=O)C(N)[N+](=O)[O-] + [H]", "bond_dissociation_enthalpy_ev": 3.726}
{"substituent": "formyl", "molecule": "NC(=O)CNC(=O)C(N)C=O", "product": "NC(=O)[CH]NC(=O)C(N)C=O + [H]", "bond_dissociation_enthalpy_ev": 3.729}
{"substituent": "ethynyl", "molecule": "C#CC(N)C(=O)NCC(N)=O", "product": "C#CC(N)C(=O)N[CH]C(N)=O + [H]", "bond_dissociation_enthalpy_ev": 3.730}
{"substituent": "acetoxy", "molecule": "CC(=O)OC(N)C(=O)NCC(N)=O", "product": "CC(=O)OC(N)C(=O)N[CH]C(N)=O + [H]", "bond_dissociation_enthalpy_ev": 3.731}
{"substituent": "acetyl", "molecule": "CC(=O)C(N)C(=O)NCC(N)=O", "product": "CC(=O)C(N)C(=O)N[CH]C(N)=O + [H]", "bond_dissociation_enthalpy_ev": 3.732}
{"substituent": "chloromethyl", "molecule": "NC(=O)CNC(=O)C(N)CCl", "product": "NC(=O)[CH]NC(=O)C(N)CCl + [H]", "bond_dissociation_enthalpy_ev": 3.735}
{"substituent": "ethyl", "molecule": "CCC(N)C(=O)NCC(N)=O", "product": "CCC(N)C(=O)N[CH]C(N)=O + [H]", "bond_dissociation_enthalpy_ev": 3.735}
{"substituent": "methyl", "molecule": "CC(N)C(=O)NCC(N)=O", "product": "CC(N)C(=O)N[CH]C(N)=O + [H]", "bond_dissociation_enthalpy_ev": 3.736}
{"substituent": "methoxycarbonyl", "molecule": "COC(=O)C(N)C(=O)NCC(N)=O", "product": "COC(=O)C(N)C(=O)N[CH]C(N)=O + [H]", "bond_dissociation_enthalpy_ev": 3.736}
{"substituent": "fluoro", "molecule": "NC(=O)CNC(=O)C(N)F", "product": "NC(=O)[CH]NC(=O)C(N)F + [H]", "bond_dissociation_enthalpy_ev": 3.745}
{"substituent": "methoxy", "molecule": "COC(N)C(=O)NCC(N)=O", "product": "COC(N)C(=O)N[CH]C(N)=O + [H]", "bond_dissociation_enthalpy_ev": 3.766}
{"substituent": "phenoxy", "molecule": "NC(=O)CNC(=O)C(N)Oc1ccccc1", "product": "NC(=O)[CH]NC(=O)C(N)Oc1ccccc1 + [H]", "bond_dissociation_enthalpy_ev": 3.769}
{"substituent": "2-oxopropyl", "molecule": "CC(=O)CC(N)C(=O)NCC(N)=O", "product": "CC(=O)CC(N)C(=O)N[CH]C(N)=O + [H]", "bond_dissociation_enthalpy_ev": 3.771}
{"substituent": "cyclopropyl", "molecule": "NC(=O)CNC(=O)C(N)C1CC1", "product": "NC(=O)[CH]NC(=O)C(N)C1CC1 + [H]", "bond_dissociation_enthalpy_ev": 3.778}
{"substituent": "isopropyl", "molecule": "CC(C)C(N)C(=O)NCC(N)=O", "product": "CC(C)C(N)C(=O)N[CH]C(N)=O + [H]", "bond_dissociation_enthalpy_ev": 3.781}
{"substituent": "benzyl", "molecule": "NC(=O)CNC(=O)C(N)Cc1ccccc1", "product": "NC(=O)[CH]NC(=O)C(N)Cc1ccccc1 + [H]", "bond_dissociation_enthalpy_ev": 3.798}
{"substituent": "phenyl", "molecule": "NC(=O)CNC(=O)C(N)c1ccccc1", "product": "NC(=O)[CH]NC(=O)C(N)c1ccccc1 + [H]", "bond_dissociation_enthalpy_ev": 3.800}
{"substituent": "dimethylamino", "molecule": "CN(C)C(N)C(=O)NCC(N)=O", "product": "CN(C)C(N)C(=O)N[CH]C(N)=O + [H]", "bond_dissociation_enthalpy_ev": 3.846}
{"substituent": "methylsulfonyl", "molecule": "CS(=O)(=O)C(N)C(=O)NCC(N)=O", "product": "CS(=O)(=O)C(N)C(=O)N[CH]C(N)=O + [H]", "bond_dissociation_enthalpy_ev": 3.865}
{"substituent": "carboxy", "molecule": "NC(=O)CNC(=O)C(N)C(=O)O", "product": "NC(=O)[CH]NC(=O)C(N)C(=O)O + [H]", "bond_dissociation_enthalpy_ev": 4.027}

{"substituent": "ethyl", "molecule": "C=Cc1ccc(CC)nc1", "product": "C=Cc1[c]nc(CC)cc1 + [H]", "bond_dissociation_enthalpy_ev": 4.576}
{"substituent": "vinyl", "molecule": "C=Cc1ccc(C=C)nc1", "product": "C=Cc1[c]nc(C=C)cc1 + [H]", "bond_dissociation_enthalpy_ev": 4.587}
{"substituent": "phenyl", "molecule": "C=Cc1ccc(-c2ccccc2)nc1", "product": "C=Cc1[c]nc(-c2ccccc2)cc1 + [H]", "bond_dissociation_enthalpy_ev": 4.589}
{"substituent": "dimethylamino", "molecule": "C=Cc1ccc(N(C)C)nc1", "product": "C=Cc1[c]nc(N(C)C)cc1 + [H]", "bond_dissociation_enthalpy_ev": 4.605}
{"substituent": "H", "molecule": "C=Cc1cccnc1", "product": "C=Cc1[c]nccc1 + [H]", "bond_dissociation_enthalpy_ev": 4.609}
{"substituent": "methoxycarbonyl", "molecule": "C=Cc1ccc(C(=O)OC)nc1", "product": "C=Cc1[c]nc(C(=O)OC)cc1 + [H]", "bond_dissociation_enthalpy_ev": 4.611}
{"substituent": "ethynyl", "molecule": "C#Cc1ccc(C=C)cn1", "product": "C#Cc1ccc(C=C)[c]n1 + [H]", "bond_dissociation_enthalpy_ev": 4.611}
{"substituent": "tert-butyl", "molecule": "C=Cc1ccc(C(C)(C)C)nc1", "product": "C=Cc1[c]nc(C(C)(C)C)cc1 + [H]", "bond_dissociation_enthalpy_ev": 4.613}
{"substituent": "benzyl", "molecule": "C=Cc1ccc(Cc2ccccc2)nc1", "product": "C=Cc1[c]nc(Cc2ccccc2)cc1 + [H]", "bond_dissociation_enthalpy_ev": 4.622}
{"substituent": "isopropyl", "molecule": "C=Cc1ccc(C(C)C)nc1", "product": "C=Cc1[c]nc(C(C)C)cc1 + [H]", "bond_dissociation_enthalpy_ev": 4.626}
{"substituent": "acetyl", "molecule": "C=Cc1ccc(C(C)=O)nc1", "product": "C=Cc1[c]nc(C(C)=O)cc1 + [H]", "bond_dissociation_enthalpy_ev": 4.627}
{"substituent": "cyclopropyl", "molecule": "C=Cc1ccc(C2CC2)nc1", "product": "C=Cc1[c]nc(C2CC2)cc1 + [H]", "bond_dissociation_enthalpy_ev": 4.633}
{"substituent": "aminomethyl", "molecule": "C=Cc1ccc(CN)nc1", "product": "C=Cc1[c]nc(CN)cc1 + [H]", "bond_dissociation_enthalpy_ev": 4.640}
{"substituent": "formyl", "molecule": "C=Cc1ccc(C=O)nc1", "product": "C=Cc1[c]nc(C=O)cc1 + [H]", "bond_dissociation_enthalpy_ev": 4.640}
{"substituent": "trifluoromethyl", "molecule": "C=Cc1ccc(C(F)(F)F)nc1", "product": "C=Cc1[c]nc(C(F)(F)F)cc1 + [H]", "bond_dissociation_enthalpy_ev": 4.644}
{"substituent": "cyano", "molecule": "C=Cc1ccc(C#N)nc1", "product": "C=Cc1[c]nc(C#N)cc1 + [H]", "bond_dissociation_enthalpy_ev": 4.644}
{"substituent": "methylthio", "molecule": "C=Cc1ccc(SC)nc1", "product": "C=Cc1[c]nc(SC)cc1 + [H]", "bond_dissociation_enthalpy_ev": 4.645}
{"substituent": "carbamoyl", "molecule": "C=Cc1ccc(C(N)=O)nc1", "product": "C=Cc1[c]nc(C(N)=O)cc1 + [H]", "bond_dissociation_enthalpy_ev": 4.648}
{"substituent": "mercapto", "molecule": "C=Cc1ccc(S)nc1", "product": "C=Cc1[c]nc(S)cc1 + [H]", "bond_dissociation_enthalpy_ev": 4.648}
{"substituent": "methylsulfonyl", "molecule": "C=Cc1ccc(S(C)(=O)=O)nc1", "product": "C=Cc1[c]nc(S(C)(=O)=O)cc1 + [H]", "bond_dissociation_enthalpy_ev": 4.662}
{"substituent": "amino", "molecule": "C=Cc1ccc(N)nc1", "product": "C=Cc1[c]nc(N)cc1 + [H]", "bond_dissociation_enthalpy_ev": 4.662}
{"substituent": "chloro", "molecule": "C=Cc1ccc(Cl)nc1", "product": "C=Cc1[c]nc(Cl)cc1 + [H]", "bond_dissociation_enthalpy_ev": 4.663}
{"substituent": "bromo", "molecule": "C=Cc1ccc(Br)nc1", "product": "C=Cc1[c]nc(Br)cc1 + [H]", "bond_dissociation_enthalpy_ev": 4.663}
{"substituent": "acetoxy", "molecule": "C=Cc1ccc(OC(C)=O)nc1", "product": "C=Cc1[c]nc(OC(C)=O)cc1 + [H]", "bond_dissociation_enthalpy_ev": 4.670}
{"substituent": "methoxy", "molecule": "C=Cc1ccc(OC)nc1", "product": "C=Cc1[c]nc(OC)cc1 + [H]", "bond_dissociation_enthalpy_ev": 4.671}
{"substituent": "hydroxymethyl", "molecule": "C=Cc1ccc(CO)nc1", "product": "C=Cc1[c]nc(CO)cc1 + [H]", "bond_dissociation_enthalpy_ev": 4.673}
{"substituent": "nitro", "molecule": "C=Cc1ccc([N+](=O)[O-])nc1", "product": "C=Cc1[c]nc([N+](=O)[O-])cc1 + [H]", "bond_dissociation_enthalpy_ev": 4.674}
{"substituent": "acetamido", "molecule": "C=Cc1ccc(NC(C)=O)nc1", "product": "C=Cc1[c]nc(NC(C)=O)cc1 + [H]", "bond_dissociation_enthalpy_ev": 4.682}
{"substituent": "fluoro", "molecule": "C=Cc1ccc(F)nc1", "product": "C=Cc1[c]nc(F)cc1 + [H]", "bond_dissociation_enthalpy_ev": 4.689}
{"substituent": "carboxy", "molecule": "C=Cc1ccc(C(=O)O)nc1", "product": "C=Cc1[c]nc(C(=O)O)cc1 + [H]", "bond_dissociation_enthalpy_ev": 4.690}
{"substituent": "hydroxy", "molecule": "C=Cc1ccc(O)nc1", "product": "C=Cc1[c]nc(O)cc1 + [H]", "bond_dissociation_enthalpy_ev": 4.709}

**Deprotonation enthalpy**

{"substituent": "nitro", "molecule": "CCS(=O)(=O)NC[N+](=O)[O-]", "product": "CCS(=O)(=O)N[CH-][N+](=O)[O-]", "deprotonation_enthalpy_ev": 14.628}
{"substituent": "formyl", "molecule": "CCS(=O)(=O)NCC=O", "product": "CCS(=O)(=O)N[CH-]C=O", "deprotonation_enthalpy_ev": 14.768}
{"substituent": "acetyl", "molecule": "CCS(=O)(=O)NCC(C)=O", "product": "CCS(=O)(=O)N[CH-]C(C)=O", "deprotonation_enthalpy_ev": 14.898}
{"substituent": "carboxy", "molecule": "CCS(=O)(=O)NCC(=O)O", "product": "CCS(=O)(=O)N[CH-]C(=O)O", "deprotonation_enthalpy_ev": 15.052}
{"substituent": "methoxycarbonyl", "molecule": "CCS(=O)(=O)NCC(=O)OC", "product": "CCS(=O)(=O)N[CH-]C(=O)OC", "deprotonation_enthalpy_ev": 15.198}
{"substituent": "cyano", "molecule": "CCS(=O)(=O)NCC#N", "product": "CCS(=O)(=O)N[CH-]C#N", "deprotonation_enthalpy_ev": 15.251}
{"substituent": "methylsulfonyl", "molecule": "CCS(=O)(=O)NCS(C)(=O)=O", "product": "CCS(=O)(=O)N[CH-]S(C)(=O)=O", "deprotonation_enthalpy_ev": 15.266}
{"substituent": "carbamoyl", "molecule": "CCS(=O)(=O)NCC(N)=O", "product": "CCS(=O)(=O)N[CH-]C(N)=O", "deprotonation_enthalpy_ev": 15.341}